Calculated tautomers (gas phase, 298.15 K, from a machine-learned potential, ±0.5 kcal/mol)

tautomer A	tautomer B	ΔH (A to B) (kcal/mol)	ΔG (A to B) (kcal/mol)
C=C(O)c1cc(C2CC2)no1	CC(=O)c1cc(C2CC2)no1	-11.1	-11.5
C=C(O)c1cc(C=O)on1	CC(=O)c1cc(C=O)on1	-9.3	-10.1